Reaction thermochemistry (computed, gas phase, 298.15 K, ±3 kJ/mol):

reaction: type; ΔH (kJ/mol); Gibbs energy of reaction (kJ/mol)
CSc1ccc(C(C)=O)o1 + nitric acid (O[N+](=O)[O-]) -> CSc1oc(C(C)=O)cc1[N+](=O)[O-] + water (O): nitration of the aromatic ring with nitric acid; -115; -109